# Reaction enthalpies from bond strengths, computed (isolated molecules, 298.15 K, bond dissociation enthalpies in kJ/mol, ±2 kJ/mol)

C=CS(=O)(=O)CCCC + ClCl (chlorine) -> CCCCl + C=CS(=O)(=O)CCl: ΔH -69 kJ/mol
  broken: C-C in C=CS(=O)(=O)CCCC 388, Cl-Cl in ClCl (chlorine) 242
  formed: C-Cl in CCCCl 356, C-Cl in C=CS(=O)(=O)CCl 343

CN(C)C(N)CCl + [H][H] (hydrogen) -> CC(N)N(C)C + Cl (hydrogen chloride): ΔH -66 kJ/mol
  broken: C-Cl in CN(C)C(N)CCl 355, H-H in [H][H] (hydrogen) 435
  formed: C-H in CC(N)N(C)C 425, Cl-H in Cl (hydrogen chloride) 431